One bond to hydrogen stretched or pressed, calculated positions (nm) and forces (kJ/mol/nm, ±9). Atoms in the order of the SMILES, hydrogens last

| molecule | bond | relaxed length (nm) | length (nm) | force on H, away from its neighbour (kJ/mol/nm) | energy above the relaxed shape (kJ/mol) |
| --- | --- | --- | --- | --- | --- |
| O=[N+]([O-])Oc1ccc(Br)o1 | C6–H11 | 0.1075 | 0.0988 | 3925 | 15.5 |

## O=[N+]([O-])Oc1ccc(Br)o1

12
positions, forces
O 0.0608 -0.3426 0.1106 3 -45 23
N 0.0729 -0.2357 0.0614 -15 40 -25
O 0.1546 -0.1869 -0.0099 2 5 4
O -0.0445 -0.1437 0.1007 9 13 -3
C -0.0354 -0.0252 0.0406 -10 28 -72
C 0.0132 0.0946 0.0815 -1635 -758 -3375
C -0.0098 0.1850 -0.0268 -7 -35 -8
C -0.0690 0.1111 -0.1239 -18 -17 -14
Br -0.1292 0.1564 -0.2926 1 1 -9
O -0.0861 -0.0176 -0.0860 3 14 7
H 0.0550 0.1132 0.1691 1669 762 3470
H 0.0140 0.2897 -0.0322 -2 -7 1